Calculated positions (Å) and forces (eV/Å, ±0.009), distorted molecules. Atoms in the order of the SMILES, hydrogens last

## O=[N+]([O-])[C@H]1CC[C@H]1C1CC1

Energy above the relaxed shape: 0.419 eV

O1: at (-2.322, 1.708, 0.391); force (2.476, -0.469, -1.802)
N2: at (-1.254, 1.692, -0.315); force (-1.291, 2.227, 1.783)
O3: at (-0.455, 2.661, -0.331); force (-1.169, -1.928, -0.200)
C4: at (-0.951, 0.457, -1.094); force (-1.088, 0.275, 0.614)
C5: at (0.189, 0.509, -2.069); force (-0.502, -1.407, -0.862)
C6: at (0.605, -0.918, -1.584); force (-2.328, 0.696, 0.690)
C7: at (-0.269, -0.649, -0.267); force (1.233, 0.123, -0.885)
C8: at (0.568, -0.146, 0.857); force (0.377, 0.894, 0.533)
C9: at (0.976, -1.051, 1.964); force (-0.715, -3.000, -0.587)
C10: at (-0.045, -0.058, 2.256); force (-0.042, 1.929, -0.008)
H11: at (-1.924, 0.125, -1.485); force (0.468, 0.203, 0.020)
H12: at (0.895, 1.242, -1.828); force (0.997, 1.009, 0.570)
H13: at (-0.075, 0.635, -3.114); force (-0.059, -0.094, -0.067)
H14: at (0.127, -1.708, -2.143); force (0.109, -0.132, -0.372)
H15: at (1.617, -1.111, -1.411); force (1.514, -0.279, 0.156)
H16: at (-0.913, -1.449, 0.051); force (-0.263, -0.284, 0.152)
H17: at (1.298, 0.643, 0.620); force (-0.454, -0.374, -0.021)
H18: at (0.625, -2.119, 1.887); force (0.439, 1.191, 0.063)
H19: at (1.940, -0.984, 2.377); force (0.934, 0.290, 0.410)
H20: at (0.218, 0.816, 2.874); force (-0.212, -0.599, -0.451)
H21: at (-1.074, -0.336, 2.287); force (-0.420, -0.269, 0.265)

## CC(=O)OOC(=O)CCC#N

Energy above the relaxed shape: 0.544 eV

C1: at (0.803, 1.469, -3.423); force (-0.007, -0.023, -0.012)
C2: at (-0.007, 0.947, -2.277); force (0.061, 0.258, 0.087)
O3: at (-0.750, 0.017, -2.265); force (-0.020, -0.099, -0.006)
O4: at (0.270, 1.726, -1.169); force (-0.131, 0.120, -0.268)
O5: at (-0.461, 1.243, -0.040); force (0.978, -0.649, -0.163)
C6: at (0.229, 0.096, 0.449); force (-10.564, 4.453, 4.774)
O7: at (1.161, -0.344, 0.074); force (8.722, -3.912, -3.708)
C8: at (-0.687, -0.356, 1.635); force (0.803, -0.118, -0.597)
C9: at (0.026, -1.504, 2.344); force (-0.129, -0.004, 0.124)
C10: at (-0.772, -1.995, 3.466); force (0.060, -0.043, 0.010)
N11: at (-1.420, -2.362, 4.350); force (-0.016, 0.000, 0.006)
H12: at (1.026, 2.525, -3.305); force (-0.007, 0.000, 0.006)
H13: at (0.256, 1.290, -4.342); force (0.004, -0.006, -0.018)
H14: at (1.738, 0.914, -3.451); force (0.011, -0.005, -0.016)
H15: at (-0.883, 0.472, 2.315); force (0.139, 0.050, -0.134)
H16: at (-1.650, -0.678, 1.239); force (0.102, 0.024, -0.113)
H17: at (0.209, -2.321, 1.650); force (-0.011, -0.037, -0.001)
H18: at (0.995, -1.177, 2.716); force (0.004, -0.007, 0.031)

## C[C@H](CCF)OP(=O)(O)O

Energy above the relaxed shape: 6.614 eV

C1: at (-1.171, -2.080, -0.133); force (-0.540, 4.060, -3.550)
C2: at (-0.112, -0.910, -0.291); force (-2.813, -5.095, 9.796)
C3: at (0.719, -0.941, 1.149); force (4.316, -0.227, -5.711)
C4: at (1.707, 0.291, 1.202); force (-9.776, 0.476, -3.339)
F5: at (0.812, 1.387, 1.640); force (2.432, -1.179, -0.375)
O6: at (-0.847, 0.157, -0.106); force (-3.182, 6.184, -0.282)
P7: at (-0.521, 1.378, -1.002); force (-2.927, 6.210, -2.004)
O8: at (0.639, 1.350, -1.868); force (0.825, -0.879, 0.177)
O9: at (-0.544, 2.786, -0.025); force (-5.250, -0.463, -15.228)
O10: at (-1.895, 1.731, -2.183); force (0.110, -1.017, 7.751)
H11: at (-1.868, -1.914, 0.687); force (0.743, -0.344, 0.176)
H12: at (-1.719, -1.997, -1.115); force (0.245, -0.774, 1.066)
H13: at (-0.393, -2.701, -0.176); force (1.473, -4.685, 0.496)
H14: at (0.462, -0.803, -1.030); force (4.403, -0.321, -6.199)
H15: at (1.293, -1.879, 1.366); force (-0.661, 0.711, -0.355)
H16: at (-0.070, -0.820, 1.722); force (-3.114, 0.627, 3.559)
H17: at (2.272, 0.484, 0.370); force (0.365, 1.159, -2.667)
H18: at (2.321, 0.036, 1.827); force (6.344, -1.541, 7.814)
H19: at (-0.292, 2.630, 0.726); force (4.446, -2.855, 13.038)
H20: at (-1.441, 1.716, -2.948); force (2.562, -0.049, -4.166)